Calculated electron affinities of radicals (gas phase, 298.15 K, from a machine-learned potential, ±0.03 eV):

| radical | anion | electron affinity (eV) |
| --- | --- | --- |
| COC(=O)[CH]C(=O)C=CCNC(C)=O | COC(=O)[CH-]C(=O)C=CCNC(C)=O | 3.093 |
| COC(=O)CC(=O)C=CC[N]C(C)=O | COC(=O)CC(=O)C=CC[N-]C(C)=O | 3.161 |
| [CH2]C(=O)NCC=CC(=O)CC(=O)OC | [CH2-]C(=O)NCC=CC(=O)CC(=O)OC | 2.119 |
| COC(=O)[CH]C(=O)C=CCS | COC(=O)[CH-]C(=O)C=CCS | 3.051 |
| COC(=O)CC(=O)C=CC[S] | COC(=O)CC(=O)C=CC[S-] | 2.708 |
| COC(=O)[CH]C(=O)C=CCS(C)(=O)=O | COC(=O)[CH-]C(=O)C=CCS(C)(=O)=O | 3.431 |
| COC(=O)CC(=O)C=C[CH]S(C)(=O)=O | COC(=O)CC(=O)C=C[CH-]S(C)(=O)=O | 3.052 |
| [CH2]S(=O)(=O)CC=CC(=O)CC(=O)OC | [CH2-]S(=O)(=O)CC=CC(=O)CC(=O)OC | 2.675 |